# Binding of pairs of molecules, computed (isolated molecules, best geometry found, against the relaxed molecules far apart, ±0.004 eV)

pair                           binding energy (eV)  closest contact
BrBr with N#N                  0.055                Br···N 3.14 Å
C#CCC=O with CC                0.081                H···H 2.53 Å
C=CC(=C)[SiH3] with Br         0.139                C···H 2.49 Å
C#CCCCN with c1ccsc1           0.181                H···H 2.78 Å
ClC1CCCC1 with c1cnc[nH]1      0.214                Cl···H 2.43 Å
COC[S@@](C)=O with S           0.226                O···H 2.09 Å
C1=N[C@@H]1[C@@H]1CO1 with Cl  0.279                O···H 1.79 Å
O=C=C/C=C/S with OC=O          0.286                C···H 2.34 Å
CSC=N with Nc1ccccc1           0.335                N···H 2.28 Å
C/N=C/CCF with CO              0.391                N···H 1.92 Å
CC(=O)[O-] with CNC            0.592                O···H 1.95 Å
[NH4+] with c1ccc2ccccc2c1     0.944                H···C 2.28 Å